Bond dissociation enthalpies, calculated (gas phase, 298.15 K, machine-learned potential, ±0.6 kcal/mol):

**CSc1ccc2cccc(OC(C)=O)c2c1**

bond	radicals formed	bond dissociation enthalpy (kcal/mol)
C-S	methyl radical, [CH3] + CC(=O)Oc1cccc2ccc([S])cc12	67.5
C-S	C[S] + CC(=O)Oc1cccc2cc[c]cc12	87.6
C-O	CSc1ccc2ccc[c]c2c1 + CC([O])=O	100.4
C-O	CSc1ccc2cccc([O])c2c1 + acetyl radical, C[C]=O	69.0
C-C	CSc1ccc2cccc(O[C]=O)c2c1 + methyl radical, [CH3]	93.4
C-H	[CH2]Sc1ccc2cccc(OC(C)=O)c2c1 + hydrogen atom, [H]	94.1
C-H	CSc1[c]cc2cccc(OC(C)=O)c2c1 + hydrogen atom, [H]	113.5
C-H	CSc1c[c]c2cccc(OC(C)=O)c2c1 + hydrogen atom, [H]	113.2
C-H	CSc1ccc2[c]ccc(OC(C)=O)c2c1 + hydrogen atom, [H]	113.7
C-H	CSc1ccc2c[c]cc(OC(C)=O)c2c1 + hydrogen atom, [H]	113.3
C-H	CSc1ccc2cc[c]c(OC(C)=O)c2c1 + hydrogen atom, [H]	114.8
C-H	[CH2]C(=O)Oc1cccc2ccc(SC)cc12 + hydrogen atom, [H]	98.5
C-H	CSc1[c]c2c(OC(C)=O)cccc2cc1 + hydrogen atom, [H]	112.7

**CC(=O)C1CCCC(N(C)C)C1**

bond	radicals formed	bond dissociation enthalpy (kcal/mol)
C-C	methyl radical, [CH3] + CN(C)C1CCCC([C]=O)C1	83.6
C-C	acetyl radical, C[C]=O + CN(C)C1C[CH]CCC1	82.5
C-N	CC(=O)C1C[CH]CCC1 + C[N]C	77.5
C-N	C[N]C1CCCC(C(C)=O)C1 + methyl radical, [CH3]	76.6
C-H	[CH2]C(=O)C1CCCC(N(C)C)C1 + hydrogen atom, [H]	95.9
C-H	CC(=O)[C]1CCCC(N(C)C)C1 + hydrogen atom, [H]	88.2
C-H	CC(=O)C1[CH]CCC(N(C)C)C1 + hydrogen atom, [H]	99.1
C-H	CC(=O)C1C[CH]CC(N(C)C)C1 + hydrogen atom, [H]	99.0
C-H	CC(=O)C1CC[CH]C(N(C)C)C1 + hydrogen atom, [H]	99.0
C-H	CC(=O)C1CCC[C](N(C)C)C1 + hydrogen atom, [H]	92.4
C-H	[CH2]N(C)C1CCCC(C(C)=O)C1 + hydrogen atom, [H]	91.1
C-H	CC(=O)C1[CH]C(N(C)C)CCC1 + hydrogen atom, [H]	98.8

**CCC(=O)c1cccc(CO)c1**

bond	radicals formed	bond dissociation enthalpy (kcal/mol)
C-C	methyl radical, [CH3] + [CH2]C(=O)c1cccc(CO)c1	84.7
C-C	ethyl radical, [CH2]C + O=[C]c1cccc(CO)c1	84.1
C-C	CC[C]=O + OCc1c[c]ccc1	97.8
C-C	CCC(=O)c1c[c]ccc1 + [CH2]O	99.1
C-O	[CH2]c1cccc(C(=O)CC)c1 + hydroxyl radical, [OH]	81.4
C-H	[CH2]CC(=O)c1cccc(CO)c1 + hydrogen atom, [H]	101.7
C-H	C[CH]C(=O)c1cccc(CO)c1 + hydrogen atom, [H]	91.4
C-H	CCC(=O)c1[c]ccc(CO)c1 + hydrogen atom, [H]	111.9
C-H	CCC(=O)c1c[c]cc(CO)c1 + hydrogen atom, [H]	112.6
C-H	CCC(=O)c1cc[c]c(CO)c1 + hydrogen atom, [H]	112.8
C-H	CCC(=O)c1cccc([CH]O)c1 + hydrogen atom, [H]	83.0
O-H	CCC(=O)c1cccc(C[O])c1 + hydrogen atom, [H]	105.0
C-H	CCC(=O)c1[c]c(CO)ccc1 + hydrogen atom, [H]	112.3

**C#CC=CC(C=O)c1ccc(N)cc1**

bond	radicals formed	bond dissociation enthalpy (kcal/mol)
C-C	[C]#C + [CH]=CC(C=O)c1ccc(N)cc1	139.5
C-C	[CH]=CC#C + Nc1ccc([CH]C=O)cc1	82.9
C-C	C#CC=C[CH]c1ccc(N)cc1 + formyl radical, [CH]=O	60.5
C-C	C#CC=C[CH]C=O + Nc1cc[c]cc1	80.8
C-N	C#CC=CC(C=O)c1cc[c]cc1 + amino radical, [NH2]	104.6
C-H	[C]#CC=CC(C=O)c1ccc(N)cc1 + hydrogen atom, [H]	129.1
C-H	C#C[C]=CC(C=O)c1ccc(N)cc1 + hydrogen atom, [H]	102.6
C-H	C#CC=[C]C(C=O)c1ccc(N)cc1 + hydrogen atom, [H]	111.2
C-H	C#CC=C[C](C=O)c1ccc(N)cc1 + hydrogen atom, [H]	72.7
C-H	C#CC=CC([C]=O)c1ccc(N)cc1 + hydrogen atom, [H]	89.7
C-H	C#CC=CC(C=O)c1[c]cc(N)cc1 + hydrogen atom, [H]	112.7
C-H	C#CC=CC(C=O)c1c[c]c(N)cc1 + hydrogen atom, [H]	113.2
N-H	C#CC=CC(C=O)c1ccc([NH])cc1 + hydrogen atom, [H]	91.2

**COc1cccc(C(=O)OCBr)c1**

bond	radicals formed	bond dissociation enthalpy (kcal/mol)
C-O	methyl radical, [CH3] + [O]c1cccc(C(=O)OCBr)c1	67.7
C-O	methoxy radical, C[O] + O=C(OCBr)c1c[c]ccc1	102.7
C-C	COc1c[c]ccc1 + O=[C]OCBr	109.1
C-O	COc1cccc([C]=O)c1 + [O]CBr	96.8
C-O	COc1cccc(C([O])=O)c1 + [CH2]Br	86.7
C-Br	[CH2]OC(=O)c1cccc(OC)c1 + bromine atom, [Br]	67.8
C-H	[CH2]Oc1cccc(C(=O)OCBr)c1 + hydrogen atom, [H]	98.3
C-H	COc1[c]ccc(C(=O)OCBr)c1 + hydrogen atom, [H]	114.9
C-H	COc1c[c]cc(C(=O)OCBr)c1 + hydrogen atom, [H]	113.1
C-H	COc1cc[c]c(C(=O)OCBr)c1 + hydrogen atom, [H]	114.8
C-H	COc1cccc(C(=O)O[CH]Br)c1 + hydrogen atom, [H]	99.2
C-H	COc1[c]c(C(=O)OCBr)ccc1 + hydrogen atom, [H]	114.0

**(2-thienyl)oxirane, c1csc(C2CO2)c1**

bond	radicals formed	bond dissociation enthalpy (kcal/mol)
C-C	[c]1cccs1 + [CH]1CO1	113.3
C-H	[c]1csc(C2CO2)c1 + hydrogen atom, [H]	115.4
C-H	[c]1ccc(C2CO2)s1 + hydrogen atom, [H]	117.2
C-H	c1csc([C]2CO2)c1 + hydrogen atom, [H]	95.2
C-H	[CH]1OC1c1cccs1 + hydrogen atom, [H]	103.5
C-H	[c]1ccsc1C1CO1 + hydrogen atom, [H]	116.1